Conformers, computed (isolated molecules, atoms numbered as in the SMILES, hydrogens last, from a machine-learned potential, ±0.004 eV)

**COc1cccc(C(C)(C)C)c1**

conformer: shape | energy above the lowest (eV)
- 1: C1-O2-C3-C4 -180°; C6-C7-C8-C9 0° | 0.000
- 2: C1-O2-C3-C4 0°; C6-C7-C8-C9 0° | 0.002

**N[C@H]1CSC[C@@H]1NS(=O)(=O)c1ccnnc1**

- 1: H17-N1-C2-C3 -46°; C5-C6-N7-S8 77°; C6-N7-S8-O9 -53°; N7-S8-C11-C12 -102° | 0.000
- 2: H17-N1-C2-C3 -46°; C5-C6-N7-S8 79°; C6-N7-S8-O9 179°; N7-S8-C11-C12 90° | 0.007
- 3: H17-N1-C2-C3 72°; C5-C6-N7-S8 76°; C6-N7-S8-O9 16°; N7-S8-C11-C12 -76° | 0.049
- 4: H17-N1-C2-C3 -34°; C5-C6-N7-S8 160°; C6-N7-S8-O9 31°; N7-S8-C11-C12 -89° | 0.081